## Bond dissociation enthalpies of COCc1ccc(C#N)cc1, computed (gas phase, 298.15 K, machine-learned potential, ±0.02 eV)

bond	radicals formed	bond dissociation enthalpy (eV)
C-C	COCc1cc[c]cc1 + [C]#N	5.815
C-H	COCc1c[c]c(C#N)cc1 + [H]	4.955
C-H	COCc1[c]cc(C#N)cc1 + [H]	4.915
C-C	[CH2]OC + N#Cc1cc[c]cc1	4.319
C-H	[CH2]OCc1ccc(C#N)cc1 + [H]	4.204
C-O	[CH3] + N#Cc1ccc(C[O])cc1	3.641
C-H	CO[CH]c1ccc(C#N)cc1 + [H]	3.533
C-O	C[O] + [CH2]c1ccc(C#N)cc1	3.126